**Enthalpies of isomers, computed (isolated molecules, 298.15 K)**

**C6H10OSi (±0.4 kcal/mol)**

| isomer | ΔH relative to the lowest isomer listed (kcal/mol) |
| --- | --- |
| CC(=O)[C@@H]1C=C([SiH3])C1 | 26.1 |
| C#CCO[SiH2]CC=C | 23.5 |
| C#CC/C=C/OC[SiH3] | 59.9 |
| O=C1C=CC[C@@H]([SiH3])C1 | 0.0 |
| C=C([SiH3])/C=C/C(C)=O | 14.0 |
| C#CCO[SiH2]C(=C)C | 22.8 |
| O[C@H]1C=C[C@H]([SiH3])C=C1 | 13.3 |
| [SiH3]CC=C=C[C@@H]1CO1 | 58.2 |

**C5H10O3 (±0.4 kcal/mol)**

| isomer | ΔH relative to the lowest isomer listed (kcal/mol) |
| --- | --- |
| COC/C=C/OCO | 53.2 |
| CCCC(=O)OCO | 6.2 |
| COO[C@@H]1CCCO1 | 86.9 |
| COC1(C)OCCO1 | 29.9 |
| COC/C=C\COO | 107.1 |
| O=C[C@@H](CO)CCO | 28.3 |
| COC[C@@H]1O[C@@H]1OC | 66.8 |
| CCC(=O)OCOC | 18.9 |
| CC(C)(CO)C(=O)O | 0.0 |
| CCC[C@@H](O)C(=O)O | 1.7 |
| COCCCC(=O)O | 13.6 |
| CC[C@@H](C)C(=O)OO | 59.3 |

**C17H24O2 (±0.3 kcal/mol)**

| isomer | ΔH relative to the lowest isomer listed (kcal/mol) |
| --- | --- |
| c1ccc(CCC[C@]23CCOC[C@H]2COCC3)cc1 | 0.0 |
| c1ccc(CCC[C@]23CCOC[C@@H]2COCC3)cc1 | 5.3 |

**C11H17FOSi (±0.6 kcal/mol)**

| isomer | ΔH relative to the lowest isomer listed (kcal/mol) |
| --- | --- |
| C[Si](C)(C)[C@@H](O)Cc1ccc(F)cc1 | 5.2 |
| C[Si](C)(C)c1cc(CCO)ccc1F | 0.0 |
| CC(C)(C)[SiH2]OCc1ccc(F)cc1 | 4.1 |
| C[Si](C)(C)[C@@H](F)COc1ccccc1 | 13.8 |

**C4H2ClFO (±0.3 kcal/mol)**

| isomer | ΔH relative to the lowest isomer listed (kcal/mol) |
| --- | --- |
| Fc1cc(Cl)co1 | 0.0 |
| Fc1cocc1Cl | 5.1 |
| Fc1ccc(Cl)o1 | 0.2 |

**C6H5F3N2 (±0.5 kcal/mol)**

| isomer | ΔH relative to the lowest isomer listed (kcal/mol) |
| --- | --- |
| Cc1cnncc1C(F)(F)F | 13.6 |
| C=Cc1nc[nH]c1C(F)(F)F | 0.0 |

**C10H10N4 (±0.6 kcal/mol)**

| isomer | ΔH relative to the lowest isomer listed (kcal/mol) |
| --- | --- |
| C#C[C@@H](N)C#Cc1ccnc(NN)c1 | 104.7 |
| c1cc(CNc2ccnnc2)ccn1 | 33.6 |
| c1ccc(NCc2cnccn2)nc1 | 9.8 |
| N#CC[C@@](N)(C#N)Cc1ccncc1 | 16.1 |
| CN(C)c1nc2cc(C#N)ccc2[nH]1 | 0.0 |

**C10H8F3N3O4S (±0.3 kcal/mol)**

| isomer | ΔH relative to the lowest isomer listed (kcal/mol) |
| --- | --- |
| CS(=O)(=O)c1cc(/C(=N\O)OC(F)(F)F)cc2[nH]cnc12 | 1.2 |
| CS(=O)(=O)c1cc(/C(=N/O)OC(F)(F)F)cc2[nH]cnc12 | 0.0 |